Conformers (computed, gas phase, atoms numbered as in the SMILES, hydrogens last, from a machine-learned potential, ±0.004 eV)

N#CC/C=C/[C@@H]1C[C@@H]1C(=O)O:

conformer: shape | energy above the lowest (eV)
1: C2-C3-C4-C5 -122°; C4-C5-C6-C7 -149°; C7-C8-C9-O10 -21°; C8-C9-O11-H20 180° | 0.000
2: C2-C3-C4-C5 2°; C4-C5-C6-C7 -10°; C7-C8-C9-O10 -10°; C8-C9-O11-H20 179° | 0.035
3: C2-C3-C4-C5 -114°; C4-C5-C6-C7 1°; C7-C8-C9-O10 -6°; C8-C9-O11-H20 179° | 0.106
4: C2-C3-C4-C5 -4°; C4-C5-C6-C7 117°; C7-C8-C9-O10 -16°; C8-C9-O11-H20 -179° | 0.107
5: C2-C3-C4-C5 -126°; C4-C5-C6-C7 -75°; C7-C8-C9-O10 -28°; C8-C9-O11-H20 180° | 0.152

N#CC/C=C\[C@@H]1C[C@@H]1C(=O)O:

1: C2-C3-C4-C5 -118°; C4-C5-C6-C7 140°; C7-C8-C9-O10 -12°; C8-C9-O11-H20 173° | 0.000
2: C2-C3-C4-C5 -53°; C4-C5-C6-C7 176°; C7-C8-C9-O10 3°; C8-C9-O11-H20 13°; hydrogen bond O11-H···N1 2.11 Å | 0.042
3: C2-C3-C4-C5 -118°; C4-C5-C6-C7 -74°; C7-C8-C9-O10 -25°; C8-C9-O11-H20 180° | 0.051
4: C2-C3-C4-C5 121°; C4-C5-C6-C7 -75°; C7-C8-C9-O10 -26°; C8-C9-O11-H20 180° | 0.061

N#CC/C=C\[C@@H]1C[C@H]1C(=O)O:

1: C2-C3-C4-C5 -129°; C4-C5-C6-C7 -148°; C7-C8-C9-O10 32°; C8-C9-O11-H20 -180° | 0.000
2: C2-C3-C4-C5 -119°; C4-C5-C6-C7 149°; C7-C8-C9-O10 34°; C8-C9-O11-H20 -179° | 0.058
3: C2-C3-C4-C5 126°; C4-C5-C6-C7 141°; C7-C8-C9-O10 29°; C8-C9-O11-H20 -180° | 0.067
4: C2-C3-C4-C5 -127°; C4-C5-C6-C7 -54°; C7-C8-C9-O10 32°; C8-C9-O11-H20 -180° | 0.070
5: C2-C3-C4-C5 -75°; C4-C5-C6-C7 150°; C7-C8-C9-O10 16°; C8-C9-O11-H20 -10°; hydrogen bond O11-H···N1 2.12 Å | 0.110

N#CC/C=C/[C@@H]1C[C@@H]1C(F)(F)F:

1: C2-C3-C4-C5 -123°; C4-C5-C6-C7 -148°; C7-C8-C9-F10 96° | 0.000
2: C2-C3-C4-C5 126°; C4-C5-C6-C7 -147°; C7-C8-C9-F10 -25° | 0.012
3: C2-C3-C4-C5 5°; C4-C5-C6-C7 -25°; C7-C8-C9-F10 -24° | 0.028
4: C2-C3-C4-C5 124°; C4-C5-C6-C7 -29°; C7-C8-C9-F10 -144° | 0.047
5: C2-C3-C4-C5 -125°; C4-C5-C6-C7 -33°; C7-C8-C9-F10 -145° | 0.064

N#CC/C=C\[C@@H]1C[C@@H]1C(F)(F)F:

1: C2-C3-C4-C5 118°; C4-C5-C6-C7 158°; C7-C8-C9-F10 95° | 0.000
2: C2-C3-C4-C5 24°; C4-C5-C6-C7 153°; C7-C8-C9-F10 -146° | 0.011
3: C2-C3-C4-C5 -134°; C4-C5-C6-C7 160°; C7-C8-C9-F10 96° | 0.029
4: C2-C3-C4-C5 118°; C4-C5-C6-C7 -61°; C7-C8-C9-F10 92° | 0.035
5: C2-C3-C4-C5 -113°; C4-C5-C6-C7 -65°; C7-C8-C9-F10 -27° | 0.040

N#CC/C=C\[C@@H]1C[C@@H]1C(F)F:

1: C2-C3-C4-C5 -57°; C4-C5-C6-C7 179°; C7-C8-C9-F10 92° | 0.000
2: C2-C3-C4-C5 122°; C4-C5-C6-C7 152°; C7-C8-C9-F10 -153° | 0.003
3: C2-C3-C4-C5 100°; C4-C5-C6-C7 157°; C7-C8-C9-F10 89° | 0.008
4: C2-C3-C4-C5 125°; C4-C5-C6-C7 159°; C7-C8-C9-F10 -144° | 0.043
5: C2-C3-C4-C5 -117°; C4-C5-C6-C7 -58°; C7-C8-C9-F10 88° | 0.048